## Computed bonds broken and formed (isolated molecules, 298.15 K, bond dissociation enthalpies in kJ/mol, ±2 kJ/mol)

O=C(CO)NCC(F)(F)F + Cl -> O=C(CO)NCCl + FC(F)F
Broken: C-C in O=C(CO)NCC(F)(F)F 387.4, Cl-H in Cl 431.1
Formed: C-Cl in O=C(CO)NCCl 326.4, C-H in FC(F)F 446.1
ΔH = 818.5 - 772.5 = 46.0 kJ/mol

CCCOC(=O)C(N)Cl + [H][H] -> NC(Cl)C=O + CCCO
Broken: C-O in CCCOC(=O)C(N)Cl 426.6, H-H in [H][H] 435.4
Formed: C-H in NC(Cl)C=O 385.5, O-H in CCCO 437.6
ΔH = 862.0 - 823.1 = 38.9 kJ/mol